Binding of pairs of molecules (calculated, gas phase, best geometry found, against the relaxed molecules far apart, machine-learned potential, ±0.1 kcal/mol):

| pair | binding energy (kcal/mol) |
| --- | --- |
| CC(C)=S with C=C (ethylene) | 2.7 |